# Computed conformers (isolated molecules, atoms numbered as in the SMILES, hydrogens last, ±0.4 kJ/mol)

## CC#CC[C@@H](O)[C@H](O)C#N

conformer  shape                                                                                                    energy above the lowest (kJ/mol)
1          C3-C4-C5-O6 -54°; C4-C5-O6-H17 40°; C4-C5-C7-O8 -175°; C5-C7-O8-H19 40°; hydrogen bond O8-H···O6 2.15 Å  0.0
2          C3-C4-C5-O6 55°; C4-C5-O6-H17 -47°; C4-C5-C7-O8 -66°; C5-C7-O8-H19 -48°; hydrogen bond O8-H···O6 2.20 Å  1.4
3          C3-C4-C5-O6 57°; C4-C5-O6-H17 -52°; C4-C5-C7-O8 -178°; C5-C7-O8-H19 46°; hydrogen bond O8-H···O6 2.19 Å  2.2
4          C3-C4-C5-O6 176°; C4-C5-O6-H17 -73°; C4-C5-C7-O8 -67°; C5-C7-O8-H19 -51°                                 6.0
5          C3-C4-C5-O6 -67°; C4-C5-O6-H17 174°; C4-C5-C7-O8 -179°; C5-C7-O8-H19 170°                                6.8

## CC#CC[C@@H](O)[C@@H](O)C(C)C

conformer  shape                                                                                                                         energy above the lowest (kJ/mol)
1          C3-C4-C5-O6 53°; C4-C5-O6-H18 -46°; C4-C5-C7-O8 -65°; C5-C7-O8-H20 -47°; C5-C7-C9-C10 54°; hydrogen bond O8-H···O6 2.17 Å     0.0
2          C3-C4-C5-O6 57°; C4-C5-O6-H18 -48°; C4-C5-C7-O8 63°; C5-C7-O8-H20 -176°; C5-C7-C9-C10 180°                                    8.1
3          C3-C4-C5-O6 52°; C4-C5-O6-H18 -43°; C4-C5-C7-O8 -64°; C5-C7-O8-H20 -50°; C5-C7-C9-C10 149°; hydrogen bond O8-H···O6 2.22 Å    10.7
4          C3-C4-C5-O6 157°; C4-C5-O6-H18 79°; C4-C5-C7-O8 -64°; C5-C7-O8-H20 -163°; C5-C7-C9-C10 61°; hydrogen bond O6-H···O8 2.15 Å    11.7
5          C3-C4-C5-O6 179°; C4-C5-O6-H18 163°; C4-C5-C7-O8 -170°; C5-C7-O8-H20 -81°; C5-C7-C9-C10 -64°; hydrogen bond O6-H···O8 2.16 Å  13.5

## CC#CC[C@@H](O)[C@H](O)C(C)C

conformer  shape                                                                                                                        energy above the lowest (kJ/mol)
1          C3-C4-C5-O6 55°; C4-C5-O6-H18 -44°; C4-C5-C7-O8 -59°; C5-C7-O8-H20 -52°; C5-C7-C9-C10 -176°                                  0.0
2          C3-C4-C5-O6 56°; C4-C5-O6-H18 -54°; C4-C5-C7-O8 -178°; C5-C7-O8-H20 45°; C5-C7-C9-C10 -180°; hydrogen bond O8-H···O6 2.17 Å  0.7
3          C3-C4-C5-O6 -69°; C4-C5-O6-H18 91°; C4-C5-C7-O8 -77°; C5-C7-O8-H20 62°; C5-C7-C9-C10 180°; hydrogen bond O6-H···O8 2.14 Å    2.8
4          C3-C4-C5-O6 -70°; C4-C5-O6-H18 98°; C4-C5-C7-O8 -86°; C5-C7-O8-H20 67°; C5-C7-C9-C10 -173°; hydrogen bond O6-H···O8 2.05 Å   4.2
5          C3-C4-C5-O6 178°; C4-C5-O6-H18 80°; C4-C5-C7-O8 -63°; C5-C7-O8-H20 83°; C5-C7-C9-C10 -176°                                   5.3

## CC#CC[C@@H](O)[C@@H](O)C(F)(F)F

conformer  shape                                                                                                                       energy above the lowest (kJ/mol)
1          C3-C4-C5-O6 -65°; C4-C5-O6-H19 80°; C4-C5-C7-O8 -70°; C5-C7-O8-H21 57°; C5-C7-C9-F10 166°; hydrogen bond O6-H···O8 2.30 Å   0.0
2          C3-C4-C5-O6 52°; C4-C5-O6-H19 -44°; C4-C5-C7-O8 -62°; C5-C7-O8-H21 -47°; C5-C7-C9-F10 169°; hydrogen bond O8-H···O6 2.19 Å  0.5
3          C3-C4-C5-O6 -57°; C4-C5-O6-H19 48°; C4-C5-C7-O8 63°; C5-C7-O8-H21 179°; C5-C7-C9-F10 76°                                    3.9
4          C3-C4-C5-O6 174°; C4-C5-O6-H19 59°; C4-C5-C7-O8 -177°; C5-C7-O8-H21 35°; C5-C7-C9-F10 69°; hydrogen bond O8-H···O6 2.14 Å   5.0
5          C3-C4-C5-O6 57°; C4-C5-O6-H19 -51°; C4-C5-C7-O8 58°; C5-C7-O8-H21 176°; C5-C7-C9-F10 -165°                                  6.0

## CC#CC[C@@H](O)[C@H](O)[C@H]1CO1

conformer  shape                                                                                                                                                          energy above the lowest (kJ/mol)
1          C3-C4-C5-O6 173°; C4-C5-O6-H18 -173°; C4-C5-C7-O8 -67°; C5-C7-O8-H20 -39°; C5-C7-C9-C10 -44°; hydrogen bond O6-H···O11 2.04 Å; hydrogen bond O8-H···O6 2.17 Å  0.0
2          C3-C4-C5-O6 57°; C4-C5-O6-H18 -52°; C4-C5-C7-O8 -175°; C5-C7-O8-H20 42°; C5-C7-C9-C10 -149°; hydrogen bond O8-H···O6 2.14 Å                                    2.2
3          C3-C4-C5-O6 55°; C4-C5-O6-H18 -47°; C4-C5-C7-O8 -67°; C5-C7-O8-H20 -43°; C5-C7-C9-C10 -141°; hydrogen bond O8-H···O6 2.17 Å                                    2.5
4          C3-C4-C5-O6 60°; C4-C5-O6-H18 -52°; C4-C5-C7-O8 61°; C5-C7-O8-H20 -171°; C5-C7-C9-C10 93°; hydrogen bond O8-H···O11 2.23 Å                                     3.3
5          C3-C4-C5-O6 -72°; C4-C5-O6-H18 170°; C4-C5-C7-O8 179°; C5-C7-O8-H20 -169°; C5-C7-C9-C10 85°; hydrogen bond O6-H···O8 2.25 Å                                    4.5

## CC#CC[C@@H](O)[C@@H](O)CC(=O)O

conformer  shape                                                                                                                                                            energy above the lowest (kJ/mol)
1          C3-C4-C5-O6 -176°; C4-C5-O6-H19 173°; C4-C5-C7-O8 -175°; C5-C7-O8-H21 180°; C5-C7-C9-C10 -174°; hydrogen bond O6-H···O8 2.18 Å; hydrogen bond O8-H···O11 2.01 Å  0.0
2          C3-C4-C5-O6 57°; C4-C5-O6-H19 -48°; C4-C5-C7-O8 60°; C5-C7-O8-H21 -179°; C5-C7-C9-C10 -179°; hydrogen bond O8-H···O11 2.06 Å                                     0.9
3          C3-C4-C5-O6 -55°; C4-C5-O6-H19 43°; C4-C5-C7-O8 58°; C5-C7-O8-H21 -177°; C5-C7-C9-C10 180°; hydrogen bond O8-H···O11 2.09 Å                                      1.6
4          C3-C4-C5-O6 -177°; C4-C5-O6-H19 -160°; C4-C5-C7-O8 84°; C5-C7-O8-H21 -55°; C5-C7-C9-C10 -55°; hydrogen bond O6-H···O11 2.01 Å                                    7.1
5          C3-C4-C5-O6 -54°; C4-C5-O6-H19 73°; C4-C5-C7-O8 -175°; C5-C7-O8-H21 32°; C5-C7-C9-C10 -66°; hydrogen bond O6-H···O11 1.87 Å; hydrogen bond O8-H···O6 2.13 Å      10.8